Distorted molecules, computed positions (Å) and forces (kJ/mol/Å, ±0.9). Atoms in the order of the SMILES, hydrogens last

COCc1ccc(-c2ccc(F)cc2)[nH]1:

Energy above the relaxed shape: 53.0 kJ/mol

27
positions, forces
C -3.699 0.941 0.670 -210.4 239.4 -119.3
O -2.911 2.121 0.462 -29.7 -95.3 4.6
C -1.962 2.237 1.480 117.1 172.9 4.4
C -0.925 1.164 1.453 -85.8 149.1 -102.2
C -0.410 0.385 2.425 -56.6 -12.9 235.9
C 0.540 -0.463 1.864 43.2 -17.0 -147.2
C 0.568 -0.142 0.513 117.4 -73.0 -126.9
C 1.354 -0.713 -0.596 86.4 -79.1 -58.1
C 1.663 0.024 -1.800 -124.4 -41.3 292.3
C 2.381 -0.515 -2.804 137.7 -217.8 -137.4
C 2.837 -1.849 -2.686 -68.3 20.3 147.0
F 3.560 -2.412 -3.668 -16.5 18.0 9.8
C 2.571 -2.615 -1.510 105.6 42.1 -202.2
C 1.864 -2.060 -0.481 -96.1 225.8 -41.5
N -0.298 0.878 0.258 7.3 -76.8 284.0
H -4.413 0.990 -0.191 48.9 -42.8 73.9
H -4.300 1.077 1.587 39.7 -38.5 -16.1
H -3.145 0.053 0.637 83.1 -116.9 17.6
H -1.499 3.259 1.274 -35.1 -117.7 42.4
H -2.423 2.280 2.471 -6.1 -6.1 2.7
H -0.693 0.425 3.494 13.8 0.2 -91.0
H 1.143 -1.227 2.305 9.7 -6.8 26.6
H 1.348 1.041 -1.866 -18.4 47.8 -6.0
H 2.619 0.023 -3.705 1.5 14.3 -6.5
H 2.988 -3.613 -1.475 -13.7 -0.1 9.8
H 1.636 -2.617 0.394 -9.4 -37.6 53.4
H -0.564 1.246 -0.599 -40.8 50.0 -150.3

Bond to hydrogen, length, relaxed length, force on H away from its neighbour:
C1–H16 1.120 1.085 -89.9
C1–H17 1.105 1.093 -39.7
C1–H18 1.047 1.092 142.5
C3–H19 1.141 1.090 -127.4
C3–H20 1.094 1.095 4.8
C5–H21 1.107 1.076 -91.4
C6–H22 1.069 1.077 21.3
C9–H23 1.067 1.081 51.4
C10–H24 1.076 1.080 12.9
C13–H25 1.082 1.080 -4.9
C14–H26 1.062 1.080 65.7
N15–H27 0.970 1.004 163.0

CC#CC(=O)/C=C/C(O)O:

Energy above the relaxed shape: 27.7 kJ/mol

18
positions, forces
C 2.072 1.436 -2.852 162.9 -185.3 -15.3
C 1.876 0.949 -1.498 -1.1 51.1 -49.2
C 1.712 0.598 -0.363 -1.1 -38.0 132.2
C 1.530 0.196 1.036 140.6 6.2 61.5
O 2.463 0.196 1.854 -90.2 12.9 -121.6
C 0.206 -0.221 1.473 -169.4 55.0 -254.9
C -0.875 -0.218 0.619 205.8 -40.7 161.9
C -2.207 -0.707 1.022 -156.1 165.0 20.7
O -2.637 -1.717 0.173 84.5 -143.3 19.0
O -2.227 -1.067 2.390 98.3 24.0 -84.9
H 2.515 2.402 -2.884 5.0 85.4 8.9
H 1.183 1.364 -3.418 -92.0 20.6 -55.5
H 2.821 0.755 -3.348 -66.7 57.3 36.4
H 0.133 -0.462 2.490 -24.7 -40.3 114.9
H -0.764 0.039 -0.425 3.6 9.0 2.1
H -2.956 0.118 0.822 62.0 -66.9 36.5
H -1.960 -2.426 0.277 -81.1 51.7 -31.5
H -3.111 -1.330 2.590 -80.3 -23.5 18.9

Bond to hydrogen, length, relaxed length, force on H away from its neighbour:
C1–H11 1.063 1.088 79.4
C1–H12 1.056 1.088 105.8
C1–H13 1.127 1.089 -94.9
C6–H14 1.048 1.080 122.5
C7–H15 1.081 1.083 0.5
C8–H16 1.132 1.093 -96.2
O9–H17 0.986 0.963 -96.2
O10–H18 0.944 0.960 85.8